**Computed proton affinities (gas phase, 298.15 K, ±0.6 kcal/mol)**

**O=CC1CCC(Br)C(Cl)C1**

ion formed	atom	proton affinity (kcal/mol)
[OH+]=CC1CCC(Br)C(Cl)C1	O	193.1

**O=C(Nc1ccccn1)C1CCC2Cc3cnncc3CC2C1**

ion formed	atom	proton affinity (kcal/mol)
O=C(Nc1ccccn1)C1CCC2Cc3cn[nH+]cc3CC2C1	N	230.9
O=C(Nc1ccccn1)C1CCC2Cc3c[nH+]ncc3CC2C1	N	230.8
O=C(Nc1cccc[nH+]1)C1CCC2Cc3cnncc3CC2C1	N	228.2
[OH+]=C(Nc1ccccn1)C1CCC2Cc3cnncc3CC2C1	O	220.5